**Vibrations of CC(=O)c1cccc(/C=C/CC=O)c1, C12H12O2, calculated (gas phase, harmonic)**

Frequencies (harmonic, cm-1): 17, 44, 56, 78, 104, 149, 155, 174, 193, 244, 291, 313, 350, 417, 420, 492, 505, 593, 615, 630, 693, 708, 716, 741, 802, 851, 887, 916, 932, 944, 984, 990, 1000, 1015, 1031, 1047, 1099, 1118, 1126, 1192, 1215, 1222, 1292, 1310, 1320, 1340, 1347, 1374, 1393, 1417, 1447, 1470, 1479, 1488, 1524, 1631, 1647, 1713, 1745, 1783, 2928, 3007, 3047, 3066, 3118, 3142, 3166, 3176, 3187, 3190, 3199, 3210
Zero-point energy: 545.6 kJ/mol
Entropy at 298.15 K (vibrations below 60 cm^-1 counted as 60): 493.0 J/(mol K)
Rotational constants (GHz): 1.907, 0.260, 0.233